Calculated bonds broken and formed (isolated molecules, 298.15 K, bond dissociation enthalpies in kcal/mol, from a machine-learned potential, ±0.6 kcal/mol):

CN(C)c1nc2ccccc2[nH]1 + ClCl (chlorine) -> Cl (hydrogen chloride) + CN(CCl)c1nc2ccccc2[nH]1; broken H-C in CN(C)c1nc2ccccc2[nH]1 91.2, Cl-Cl in ClCl (chlorine) 57.8; formed H-Cl in Cl (hydrogen chloride) 103.0, C-Cl in CN(CCl)c1nc2ccccc2[nH]1 78.6; ΔH 149.0 - 181.6 = -32.6 kcal/mol

C=CCC=COC(C=C)c1ccc(F)cc1 + S (hydrogen sulfide) -> C=CC(OC=CS)c1ccc(F)cc1 + C=CC (propene); broken C-C in C=CCC=COC(C=C)c1ccc(F)cc1 87.3, S-H in S (hydrogen sulfide) 90.9; formed C-S in C=CC(OC=CS)c1ccc(F)cc1 87.3, C-H in C=CC (propene) 87.4; ΔH 178.2 - 174.7 = 3.5 kcal/mol